Isomers, computed (gas phase, 298.15 K)

**C13H15NO2 (±0.7 kcal/mol)**

isomer,enthalpy above the lowest of these (kcal/mol)
CC(=O)[C@H]1CCN(c2ccccc2)C(=O)C1,0.0
COc1ccc([C@H]2C(=O)N[C@H]2C2CC2)cc1,42.4
C=C(C)[C@H]1NC(=O)[C@H]1c1ccc(OC)cc1,33.4
O=C1N[C@H](C2CCC2)[C@H]1Oc1ccccc1,42.4
CC(=O)C[C@H]1C(=O)N[C@@H]1Cc1ccccc1,8.6
CC(=O)C[C@H]1C(=O)N[C@H]1c1ccc(C)cc1,6.5

**C6H11N3O2 (±0.2 kcal/mol)**

isomer,enthalpy above the lowest of these (kcal/mol)
C=C[C@H](N/C=C/CN)[N+](=O)[O-],2.2
C=C[C@H](N/C=C\CN)[N+](=O)[O-],0.0

**C8H13NO3 (±0.5 kcal/mol)**

isomer,enthalpy above the lowest of these (kcal/mol)
CO/C(C[C@H]1CO1)=N/CC(C)=O,23.7
C=C(C)CC(=O)O/N=C/CCO,27.0
C=C(C)/C=N/OC(=O)CCCO,24.2
CO/C(CCC(C)=O)=N/CC=O,0.0
O=C(CCCO)O/N=C\C1CC1,35.7
O=C(CC1CC1)O/N=C/CCO,36.0